**Bond lengths and angles (calculated, isolated molecules, atoms numbered as in the SMILES, hydrogens last)**

**CC/N=C\C=C\CC(=O)O**

| bond | length (Å) |
| --- | --- |
| C1-C2 | 1.521 |
| C2-N3 | 1.456 |
| N3=C4 | 1.276 |
| C4-C5 | 1.465 |
| C5=C6 | 1.338 |
| C6-C7 | 1.492 |
| C7-C8 | 1.507 |
| C8=O9 | 1.201 |
| C8-O10 | 1.348 |
| C1-H11 | 1.089 |
| C1-H12 | 1.090 |
| C1-H13 | 1.088 |
| C2-H14 | 1.093 |
| C2-H15 | 1.089 |
| C4-H16 | 1.089 |
| C5-H17 | 1.082 |
| C6-H18 | 1.084 |
| C7-H19 | 1.094 |
| C7-H20 | 1.089 |
| O10-H21 | 0.965 |

| angle | value (degrees) |
| --- | --- |
| C1-C2-N3 | 109.9 |
| C2-N3-C4 | 119.3 |
| N3-C4-C5 | 128.8 |
| C4-C5-C6 | 120.8 |
| C5-C6-C7 | 123.8 |
| C6-C7-C8 | 112.5 |
| C7-C8-O9 | 126.0 |
| C7-C8-O10 | 111.1 |
| O9-C8-O10 | 122.9 |

**CS[C@H]1C=C[C@@H]([Si](C)(C)C)C=C1**

| bond | length (Å) |
| --- | --- |
| C1-S2 | 1.797 |
| S2-C3 | 1.832 |
| C3-C4 | 1.495 |
| C4=C5 | 1.337 |
| C5-C6 | 1.495 |
| C6-Si7 | 1.901 |
| Si7-C8 | 1.869 |
| Si7-C9 | 1.864 |
| Si7-C10 | 1.869 |
| C6-C11 | 1.495 |
| C11=C12 | 1.337 |
| C12-C3 | 1.495 |
| C1-H13 | 1.087 |
| C1-H14 | 1.088 |
| C1-H15 | 1.087 |
| C3-H16 | 1.095 |
| C4-H17 | 1.083 |
| C5-H18 | 1.084 |
| C6-H19 | 1.101 |
| C8-H20 | 1.091 |
| C8-H21 | 1.091 |
| C8-H22 | 1.091 |
| C9-H23 | 1.091 |
| C9-H24 | 1.090 |
| C9-H25 | 1.090 |
| C10-H26 | 1.091 |
| C10-H27 | 1.091 |
| C10-H28 | 1.091 |
| C11-H29 | 1.084 |
| C12-H30 | 1.083 |

| angle | value (degrees) |
| --- | --- |
| C1-S2-C3 | 100.3 |
| S2-C3-C4 | 111.8 |
| S2-C3-C12 | 111.8 |
| C4-C3-C12 | 112.6 |
| C3-C4-C5 | 123.5 |
| C4-C5-C6 | 124.1 |
| C5-C6-Si7 | 112.7 |
| C5-C6-C11 | 112.1 |
| Si7-C6-C11 | 112.7 |
| C6-Si7-C8 | 107.9 |
| C6-Si7-C9 | 111.7 |
| C6-Si7-C10 | 107.9 |
| C8-Si7-C9 | 109.9 |
| C8-Si7-C10 | 109.6 |

**N#C[C@@]1(COc2nnn[nH]2)C[C@@H](NC(=O)c2cnn[nH]2)SCN1**

| bond | length (Å) |
| --- | --- |
| N1#C2 | 1.156 |
| C2-C3 | 1.477 |
| C3-C4 | 1.528 |
| C4-O5 | 1.432 |
| O5-C6 | 1.333 |
| C6:N7 | 1.305 |
| N7:N8 | 1.368 |
| N8:N9 | 1.287 |
| N9:N10 | 1.350 |
| C3-C11 | 1.556 |
| C11-C12 | 1.525 |
| C12-N13 | 1.443 |
| N13-C14 | 1.349 |
| C14=O15 | 1.229 |
| C14-C16 | 1.470 |
| C16:C17 | 1.376 |
| C17:N18 | 1.357 |
| N18:N19 | 1.307 |
| N19:N20 | 1.330 |
| C12-S21 | 1.823 |
| S21-C22 | 1.847 |
| C22-N23 | 1.438 |
| N23-C3 | 1.461 |
| N10:C6 | 1.335 |
| N20:C16 | 1.350 |
| C4-H24 | 1.089 |
| C4-H25 | 1.088 |
| N10-H26 | 1.014 |
| C11-H27 | 1.091 |
| C11-H28 | 1.091 |
| C12-H29 | 1.084 |
| N13-H30 | 1.007 |
| C17-H31 | 1.075 |
| N20-H32 | 1.007 |
| C22-H33 | 1.088 |
| C22-H34 | 1.086 |
| N23-H35 | 1.013 |

| angle | value (degrees) |
| --- | --- |
| N1-C2-C3 | 178.0 |
| C2-C3-C4 | 107.0 |
| C2-C3-C11 | 108.2 |
| C2-C3-N23 | 108.1 |
| C4-C3-C11 | 110.9 |
| C4-C3-N23 | 108.8 |
| C11-C3-N23 | 113.6 |
| C3-C4-O5 | 105.7 |
| C4-O5-C6 | 115.6 |
| O5-C6-N7 | 128.6 |
| O5-C6-N10 | 121.0 |
| N7-C6-N10 | 110.4 |
| C6-N7-N8 | 104.4 |
| N7-N8-N9 | 111.3 |

**N#C[C@@]1(COc2nnn[nH]2)C[C@H](NC(=O)c2cnn[nH]2)SCN1**

| bond | length (Å) |
| --- | --- |
| N1#C2 | 1.156 |
| C2-C3 | 1.478 |
| C3-C4 | 1.521 |
| C4-O5 | 1.428 |
| O5-C6 | 1.324 |
| C6:N7 | 1.307 |
| N7:N8 | 1.369 |
| N8:N9 | 1.282 |
| N9:N10 | 1.354 |
| C3-C11 | 1.542 |
| C11-C12 | 1.525 |
| C12-N13 | 1.444 |
| N13-C14 | 1.356 |
| C14=O15 | 1.220 |
| C14-C16 | 1.473 |
| C16:C17 | 1.376 |
| C17:N18 | 1.358 |
| N18:N19 | 1.308 |
| N19:N20 | 1.330 |
| C12-S21 | 1.815 |
| S21-C22 | 1.829 |
| C22-N23 | 1.440 |
| N23-C3 | 1.459 |
| N10:C6 | 1.337 |
| N20:C16 | 1.349 |
| C4-H24 | 1.089 |
| C4-H25 | 1.091 |
| N10-H26 | 1.004 |
| C11-H27 | 1.092 |
| C11-H28 | 1.092 |
| C12-H29 | 1.090 |
| N13-H30 | 1.006 |
| C17-H31 | 1.075 |
| N20-H32 | 1.007 |
| C22-H33 | 1.089 |
| C22-H34 | 1.086 |
| N23-H35 | 1.013 |

| angle | value (degrees) |
| --- | --- |
| N1-C2-C3 | 178.0 |
| C2-C3-C4 | 109.1 |
| C2-C3-C11 | 109.0 |
| C2-C3-N23 | 108.0 |
| C4-C3-C11 | 107.7 |
| C4-C3-N23 | 109.1 |
| C11-C3-N23 | 113.9 |
| C3-C4-O5 | 108.4 |
| C4-O5-C6 | 113.5 |
| O5-C6-N7 | 128.5 |
| O5-C6-N10 | 121.8 |
| N7-C6-N10 | 109.8 |
| C6-N7-N8 | 104.8 |
| N7-N8-N9 | 111.5 |

**NC(=O)c1ccc2cccnc2c1**

| bond | length (Å) |
| --- | --- |
| N1-C2 | 1.362 |
| C2=O3 | 1.217 |
| C2-C4 | 1.497 |
| C4:C5 | 1.417 |
| C5:C6 | 1.368 |
| C6:C7 | 1.417 |
| C7:C8 | 1.413 |
| C8:C9 | 1.368 |
| C9:C10 | 1.414 |
| C10:N11 | 1.313 |
| N11:C12 | 1.364 |
| C12:C13 | 1.415 |
| C13:C4 | 1.374 |
| C12:C7 | 1.415 |
| N1-H14 | 1.004 |
| N1-H15 | 1.002 |
| C5-H16 | 1.080 |
| C6-H17 | 1.082 |
| C8-H18 | 1.082 |
| C9-H19 | 1.080 |
| C10-H20 | 1.083 |
| C13-H21 | 1.081 |

| angle | value (degrees) |
| --- | --- |
| N1-C2-O3 | 122.2 |
| N1-C2-C4 | 116.2 |
| O3-C2-C4 | 121.5 |
| C2-C4-C5 | 117.0 |
| C2-C4-C13 | 122.8 |
| C5-C4-C13 | 120.1 |
| C4-C5-C6 | 120.4 |
| C5-C6-C7 | 120.5 |
| C6-C7-C8 | 123.1 |
| C6-C7-C12 | 119.3 |
| C8-C7-C12 | 117.6 |
| C7-C8-C9 | 119.0 |
| C8-C9-C10 | 118.9 |
| C9-C10-N11 | 124.2 |

**COC(=O)[C@@H]1C[C@@H](C#N)CO1**

| bond | length (Å) |
| --- | --- |
| C1-O2 | 1.435 |
| O2-C3 | 1.337 |
| C3=O4 | 1.204 |
| C3-C5 | 1.520 |
| C5-C6 | 1.527 |
| C6-C7 | 1.536 |
| C7-C8 | 1.458 |
| C8#N9 | 1.156 |
| C7-C10 | 1.544 |
| C10-O11 | 1.427 |
| O11-C5 | 1.407 |
| C1-H12 | 1.087 |
| C1-H13 | 1.086 |
| C1-H14 | 1.083 |
| C5-H15 | 1.087 |
| C6-H16 | 1.087 |
| C6-H17 | 1.088 |
| C7-H18 | 1.089 |
| C10-H19 | 1.088 |
| C10-H20 | 1.088 |

| angle | value (degrees) |
| --- | --- |
| C1-O2-C3 | 114.5 |
| O2-C3-O4 | 124.5 |
| O2-C3-C5 | 111.1 |
| O4-C3-C5 | 124.3 |
| C3-C5-C6 | 109.7 |
| C3-C5-O11 | 111.1 |
| C6-C5-O11 | 105.0 |
| C5-C6-C7 | 100.8 |
| C6-C7-C8 | 113.1 |
| C6-C7-C10 | 103.0 |
| C8-C7-C10 | 113.0 |
| C7-C8-N9 | 179.3 |
| C7-C10-O11 | 106.4 |
| C10-O11-C5 | 110.0 |